Bond lengths and angles (calculated, isolated molecules, atoms numbered as in the SMILES, hydrogens last)

Nc1ccc([C@H](O)/C=C/C(=O)CF)cc1

| bond | length (Å) |
| --- | --- |
| N1-C2 | 1.394 |
| C2:C3 | 1.395 |
| C3:C4 | 1.390 |
| C4:C5 | 1.391 |
| C5-C6 | 1.511 |
| C6-O7 | 1.420 |
| C6-C8 | 1.494 |
| C8=C9 | 1.336 |
| C9-C10 | 1.477 |
| C10=O11 | 1.215 |
| C10-C12 | 1.517 |
| C12-F13 | 1.381 |
| C5:C14 | 1.396 |
| C14:C15 | 1.384 |
| C15:C2 | 1.399 |

| angle | value (degrees) |
| --- | --- |
| N1-C2-C3 | 120.7 |
| N1-C2-C15 | 120.4 |
| C3-C2-C15 | 118.8 |
| C2-C3-C4 | 120.3 |
| C3-C4-C5 | 121.1 |
| C4-C5-C6 | 121.1 |
| C4-C5-C14 | 118.5 |
| C6-C5-C14 | 120.4 |
| C5-C6-O7 | 112.0 |
| C5-C6-C8 | 110.8 |
| O7-C6-C8 | 108.6 |
| C6-C8-C9 | 124.8 |
| C8-C9-C10 | 119.5 |
| C9-C10-O11 | 124.1 |

Nc1ccc([C@H](O)/C=C\C(=O)CF)cc1

| bond | length (Å) |
| --- | --- |
| N1-C2 | 1.396 |
| C2:C3 | 1.396 |
| C3:C4 | 1.388 |
| C4:C5 | 1.393 |
| C5-C6 | 1.513 |
| C6-O7 | 1.427 |
| C6-C8 | 1.498 |
| C8=C9 | 1.342 |
| C9-C10 | 1.470 |
| C10=O11 | 1.218 |
| C10-C12 | 1.519 |
| C12-F13 | 1.381 |
| C5:C14 | 1.395 |
| C14:C15 | 1.387 |
| C15:C2 | 1.397 |

| angle | value (degrees) |
| --- | --- |
| N1-C2-C3 | 120.6 |
| N1-C2-C15 | 120.5 |
| C3-C2-C15 | 118.7 |
| C2-C3-C4 | 120.6 |
| C3-C4-C5 | 120.8 |
| C4-C5-C6 | 120.9 |
| C4-C5-C14 | 118.6 |
| C6-C5-C14 | 120.5 |
| C5-C6-O7 | 111.8 |
| C5-C6-C8 | 109.9 |
| O7-C6-C8 | 104.9 |
| C6-C8-C9 | 128.2 |
| C8-C9-C10 | 124.5 |
| C9-C10-O11 | 125.0 |

Nc1ccc([C@H](O)/C=C/C(=O)[N+](=O)[O-])cc1

| bond | length (Å) |
| --- | --- |
| N1-C2 | 1.391 |
| C2:C3 | 1.395 |
| C3:C4 | 1.389 |
| C4:C5 | 1.391 |
| C5-C6 | 1.512 |
| C6-O7 | 1.416 |
| C6-C8 | 1.493 |
| C8=C9 | 1.338 |
| C9-C10 | 1.461 |
| C10=O11 | 1.186 |
| C10-N12 | 1.565 |
| N12=O13 | 1.223 |
| N12-O14 | 1.211 |
| C5:C15 | 1.396 |
| C15:C16 | 1.384 |
| C16:C2 | 1.400 |

| angle | value (degrees) |
| --- | --- |
| N1-C2-C3 | 120.7 |
| N1-C2-C16 | 120.4 |
| C3-C2-C16 | 118.8 |
| C2-C3-C4 | 120.3 |
| C3-C4-C5 | 121.0 |
| C4-C5-C6 | 121.2 |
| C4-C5-C15 | 118.6 |
| C6-C5-C15 | 120.2 |
| C5-C6-O7 | 112.6 |
| C5-C6-C8 | 109.9 |
| O7-C6-C8 | 108.3 |
| C6-C8-C9 | 124.4 |
| C8-C9-C10 | 117.9 |
| C9-C10-O11 | 130.1 |

O=C(Br)/C=C\[C@H](O)C(=O)O

| bond | length (Å) |
| --- | --- |
| O1=C2 | 1.199 |
| C2-Br3 | 1.928 |
| C2-C4 | 1.464 |
| C4=C5 | 1.341 |
| C5-C6 | 1.505 |
| C6-O7 | 1.398 |
| C6-C8 | 1.536 |
| C8=O9 | 1.202 |
| C8-O10 | 1.325 |

| angle | value (degrees) |
| --- | --- |
| O1-C2-Br3 | 119.9 |
| O1-C2-C4 | 126.9 |
| Br3-C2-C4 | 113.1 |
| C2-C4-C5 | 122.4 |
| C4-C5-C6 | 128.6 |
| C5-C6-O7 | 109.1 |
| C5-C6-C8 | 110.3 |
| O7-C6-C8 | 109.0 |
| C6-C8-O9 | 120.2 |
| C6-C8-O10 | 116.9 |
| O9-C8-O10 | 122.9 |

O=C(Br)/C=C\[C@H](O)[C@@H]1CO1

| bond | length (Å) |
| --- | --- |
| O1=C2 | 1.189 |
| C2-Br3 | 1.957 |
| C2-C4 | 1.468 |
| C4=C5 | 1.341 |
| C5-C6 | 1.506 |
| C6-O7 | 1.409 |
| C6-C8 | 1.518 |
| C8-C9 | 1.457 |
| C9-O10 | 1.441 |
| O10-C8 | 1.431 |

| angle | value (degrees) |
| --- | --- |
| O1-C2-Br3 | 120.1 |
| O1-C2-C4 | 127.8 |
| Br3-C2-C4 | 112.1 |
| C2-C4-C5 | 121.9 |
| C4-C5-C6 | 127.5 |
| C5-C6-O7 | 110.0 |
| C5-C6-C8 | 110.3 |
| O7-C6-C8 | 110.6 |
| C6-C8-C9 | 120.5 |
| C6-C8-O10 | 113.5 |
| C9-C8-O10 | 59.9 |
| C8-C9-O10 | 59.2 |
| C9-O10-C8 | 60.9 |

O=C(Br)/C=C/[C@H](O)CC(=O)O

| bond | length (Å) |
| --- | --- |
| O1=C2 | 1.186 |
| C2-Br3 | 1.960 |
| C2-C4 | 1.473 |
| C4=C5 | 1.335 |
| C5-C6 | 1.491 |
| C6-O7 | 1.406 |
| C6-C8 | 1.528 |
| C8-C9 | 1.502 |
| C9=O10 | 1.208 |
| C9-O11 | 1.340 |

| angle | value (degrees) |
| --- | --- |
| O1-C2-Br3 | 120.1 |
| O1-C2-C4 | 127.9 |
| Br3-C2-C4 | 112.0 |
| C2-C4-C5 | 118.9 |
| C4-C5-C6 | 123.8 |
| C5-C6-O7 | 109.3 |
| C5-C6-C8 | 109.9 |
| O7-C6-C8 | 111.4 |
| C6-C8-C9 | 111.5 |
| C8-C9-O10 | 125.2 |
| C8-C9-O11 | 112.2 |
| O10-C9-O11 | 122.6 |